Conformers (calculated, isolated molecules, atoms numbered as in the SMILES, hydrogens last, from a machine-learned potential, ±0.1 kcal/mol)

**CS(=O)(=O)CC#CC(F)F**

| conformer | shape | ΔE (kcal/mol) |
| --- | --- | --- |
| 1 | C1-S2-C5-C6 58° | 0.00 |
| 2 | C1-S2-C5-C6 -180° | 2.00 |

**CC(=O)NN1CC[C@@H](F)C1**

| conformer | shape | ΔE (kcal/mol) |
| --- | --- | --- |
| 1 | C1-C2-N4-N5 -178°; C2-N4-N5-C6 59° | 0.00 |
| 2 | C1-C2-N4-N5 178°; C2-N4-N5-C6 68° | 0.90 |
| 3 | C1-C2-N4-N5 1°; C2-N4-N5-C6 118° | 0.95 |
| 4 | C1-C2-N4-N5 -2°; C2-N4-N5-C6 -118° | 1.02 |
| 5 | C1-C2-N4-N5 -178°; C2-N4-N5-C6 -63° | 1.21 |

**CC(C)(C)[C@@H](CN)CC(F)(F)F**

| conformer | shape | ΔE (kcal/mol) |
| --- | --- | --- |
| 1 | C1-C2-C5-C6 175°; C2-C5-C6-N7 179°; C5-C6-N7-H25 61°; C2-C5-C8-C9 117°; C5-C8-C9-F10 177° | 0.00 |
| 2 | C1-C2-C5-C6 -81°; C2-C5-C6-N7 70°; C5-C6-N7-H25 82°; C2-C5-C8-C9 167°; C5-C8-C9-F10 -168° | 0.21 |
| 3 | C1-C2-C5-C6 -178°; C2-C5-C6-N7 -132°; C5-C6-N7-H25 -68°; C2-C5-C8-C9 172°; C5-C8-C9-F10 -171° | 1.47 |
| 4 | C1-C2-C5-C6 39°; C2-C5-C6-N7 71°; C5-C6-N7-H25 -58°; C2-C5-C8-C9 168°; C5-C8-C9-F10 -46° | 1.72 |
| 5 | C1-C2-C5-C6 -88°; C2-C5-C6-N7 65°; C5-C6-N7-H25 71°; C2-C5-C8-C9 72°; C5-C8-C9-F10 41° | 3.45 |

**C#C[C@@H]1[C@@H](OCC)CCNC[C@@]1(F)NO**

| conformer | shape | ΔE (kcal/mol) |
| --- | --- | --- |
| 1 | C3-C4-O5-C6 -80°; C4-O5-C6-C7 176°; C11-C12-N14-O15 171°; C12-N14-O15-H32 108° | 0.00 |
| 2 | C3-C4-O5-C6 -146°; C4-O5-C6-C7 -177°; C11-C12-N14-O15 -63°; C12-N14-O15-H32 126° | 1.78 |
| 3 | C3-C4-O5-C6 -84°; C4-O5-C6-C7 -82°; C11-C12-N14-O15 -65°; C12-N14-O15-H32 125° | 2.68 |
| 4 | C3-C4-O5-C6 -81°; C4-O5-C6-C7 180°; C11-C12-N14-O15 67°; C12-N14-O15-H32 -123° | 3.20 |
| 5 | C3-C4-O5-C6 -159°; C4-O5-C6-C7 82°; C11-C12-N14-O15 -66°; C12-N14-O15-H32 -52° | 3.21 |

**C#C[C@@H]1[C@@H](OCC)CCNC[C@]1(F)NO**

| conformer | shape | ΔE (kcal/mol) |
| --- | --- | --- |
| 1 | C3-C4-O5-C6 -68°; C4-O5-C6-C7 -172°; C11-C12-N14-O15 -170°; C12-N14-O15-H32 -111° | 0.00 |
| 2 | C3-C4-O5-C6 -140°; C4-O5-C6-C7 80°; C11-C12-N14-O15 55°; C12-N14-O15-H32 -127° | 0.06 |
| 3 | C3-C4-O5-C6 -147°; C4-O5-C6-C7 -177°; C11-C12-N14-O15 67°; C12-N14-O15-H32 51° | 0.82 |
| 4 | C3-C4-O5-C6 -147°; C4-O5-C6-C7 84°; C11-C12-N14-O15 67°; C12-N14-O15-H32 -127° | 1.43 |
| 5 | C3-C4-O5-C6 -124°; C4-O5-C6-C7 -71°; C11-C12-N14-O15 67°; C12-N14-O15-H32 -128° | 1.91 |

**C#C[C@@H]1[C@H](OCC)CCNC[C@@]1(F)NO**

| conformer | shape | ΔE (kcal/mol) |
| --- | --- | --- |
| 1 | C3-C4-O5-C6 74°; C4-O5-C6-C7 176°; C11-C12-N14-O15 -52°; C12-N14-O15-H32 -109° | 0.00 |
| 2 | C3-C4-O5-C6 85°; C4-O5-C6-C7 83°; C11-C12-N14-O15 -170°; C12-N14-O15-H32 52° | 1.04 |
| 3 | C3-C4-O5-C6 168°; C4-O5-C6-C7 -169°; C11-C12-N14-O15 -54°; C12-N14-O15-H32 -105° | 1.59 |
| 4 | C3-C4-O5-C6 156°; C4-O5-C6-C7 180°; C11-C12-N14-O15 -176°; C12-N14-O15-H32 -127° | 1.75 |
| 5 | C3-C4-O5-C6 86°; C4-O5-C6-C7 83°; C11-C12-N14-O15 -57°; C12-N14-O15-H32 -51° | 2.36 |